Geometry (computed, isolated molecules, Å, at the energy minimum)

30
C13H13NO3
C 0.924 -3.767 1.092
O 0.810 -6.045 0.765
C 0.049 -1.183 0.603
C 0.542 3.238 -0.066
O 2.318 -5.284 2.121
O 1.260 3.176 0.907
H -1.379 -2.116 -0.718
H -0.580 -4.415 -0.282
C 1.092 -1.428 1.503
H 1.562 -0.594 2.006
N 1.385 -5.135 1.346
C -0.555 -2.274 -0.036
H 2.148 3.696 -1.389
H 2.347 -2.916 2.439
C 1.086 3.483 -1.447
H -1.184 2.861 1.108
C -2.356 2.338 -1.861
H -2.755 1.574 -2.515
H -1.423 4.038 -0.189
H 0.558 4.308 -1.925
C 1.540 -2.717 1.752
C -0.123 -3.567 0.202
H -2.644 3.361 -2.053
H 0.080 0.929 1.047
H 0.918 2.598 -2.063
C -0.968 3.077 0.062
H -1.589 -0.087 -1.315
C -1.537 2.019 -0.846
C -0.355 0.205 0.369
C -1.169 0.628 -0.615
SMILES: C=C(/C=C/c1ccc([N+](=O)[O-])cc1)CC(C)=O